**Proton affinities (computed, isolated molecules, 298.15 K, from a machine-learned potential, ±0.5 kcal/mol)**

**CC(=O)C(=O)C(=O)O**

{"ion_formed": "CC(=O)C(=O)C(O)=[OH+]", "atom": "O", "proton_affinity_kcal_per_mol": 190.2}
{"ion_formed": "CC(=[OH+])C(=O)C(=O)O", "atom": "O", "proton_affinity_kcal_per_mol": 189.7}
{"ion_formed": "CC(=O)C(=[OH+])C(=O)O", "atom": "O", "proton_affinity_kcal_per_mol": 177.1}

**COCc1c[nH]c2ccccc12**

{"ion_formed": "C[OH+]Cc1c[nH]c2ccccc12", "atom": "O", "proton_affinity_kcal_per_mol": 204.4}

**C=Cc1ccnc(S(C)(=O)=O)c1**

{"ion_formed": "C=Cc1cc[nH+]c(S(C)(=O)=O)c1", "atom": "N", "proton_affinity_kcal_per_mol": 219.0}
{"ion_formed": "C=Cc1ccnc(S(C)(=O)=[OH+])c1", "atom": "O", "proton_affinity_kcal_per_mol": 203.0}

**CS(=O)(=O)c1cccc(CN)c1**

{"ion_formed": "CS(=O)(=O)c1cccc(C[NH3+])c1", "atom": "N", "proton_affinity_kcal_per_mol": 215.8}
{"ion_formed": "CS(=O)(=[OH+])c1cccc(CN)c1", "atom": "O", "proton_affinity_kcal_per_mol": 201.8}

**COC1CCCC1S**

{"ion_formed": "C[OH+]C1CCCC1S", "atom": "O", "proton_affinity_kcal_per_mol": 204.0}
{"ion_formed": "COC1CCCC1[SH2+]", "atom": "S", "proton_affinity_kcal_per_mol": 199.8}

**C=C=CCCO**

{"ion_formed": "C=C=CCC[OH2+]", "atom": "O", "proton_affinity_kcal_per_mol": 194.9}